**Computed enthalpies of isomers (gas phase, 298.15 K)**

C4H7N5O3S (±1 kJ/mol):

| isomer | ΔH relative to the lowest isomer listed (kJ/mol) |
| --- | --- |
| OCCO/N=C(/NO)c1nnns1 | 0 |
| OCCO/N=C(\NO)c1nnns1 | 2 |

C15H12F2N4O2S (±4 kJ/mol):

| isomer | ΔH relative to the lowest isomer listed (kJ/mol) |
| --- | --- |
| C=Cc1cc(C(F)F)c(NS(=O)(=O)c2cnccc2C#N)cc1N | 0 |
| Cc1cc2ccnnc2cc1S(=O)(=O)Nc1cccnc1C(F)F | 5 |